# Bond dissociation enthalpies of FCNc1ncn[nH]1, calculated (isolated molecules, 298.15 K, ±0.02 eV)

bond  radicals formed                         bond dissociation enthalpy (eV)
C-H   FCNc1n[c]n[nH]1 + [H] (hydrogen atom)   5.139
C-F   [F] (fluorine atom) + [CH2]Nc1ncn[nH]1  4.763
C-N   [NH]CF + [c]1ncn[nH]1                   4.759
C-H   F[CH]Nc1ncn[nH]1 + [H] (hydrogen atom)  4.254
N-H   FCNC1=NC=N[N]1 + [H] (hydrogen atom)    4.061
N-H   FC[N]c1ncn[nH]1 + [H] (hydrogen atom)   3.924
C-N   [CH2]F + [NH]c1ncn[nH]1                 3.437